Distorted molecules, computed positions (Å) and forces (kcal/mol/Å, ±0.2). Atoms in the order of the SMILES, hydrogens last

COC(CCCO)(OC)C1CC1

Energy above the relaxed shape: 10.1 kcal/mol

Positions:
C1 -1.855 1.241 2.030
O2 -1.715 0.263 1.051
C3 -0.481 0.257 0.424
C4 -0.596 -0.878 -0.625
C5 0.700 -1.193 -1.374
C6 0.497 -2.399 -2.300
O7 -0.449 -2.129 -3.275
O8 0.570 -0.035 1.343
C9 0.424 -1.261 2.067
C10 -0.096 1.551 -0.182
C11 0.656 2.625 0.591
C12 1.333 1.911 -0.523
H13 -2.799 1.031 2.570
H14 -1.036 1.199 2.782
H15 -1.912 2.309 1.634
H16 -1.349 -0.513 -1.351
H17 -1.029 -1.716 -0.062
H18 1.433 -1.446 -0.674
H19 1.079 -0.369 -1.949
H20 1.485 -2.684 -2.735
H21 0.149 -3.269 -1.771
H22 -0.119 -1.397 -3.855
H23 -0.623 -1.319 2.490
H24 0.568 -2.155 1.423
H25 1.134 -1.223 2.837
H26 -0.832 1.930 -0.901
H27 0.293 3.667 0.412
H28 0.926 2.400 1.596
H29 1.534 2.479 -1.424
H30 2.102 1.231 -0.248

Forces:
C1 -11.3 36.1 30.4
O2 -9.6 1.4 -3.9
C3 31.1 -36.5 -11.3
C4 -11.6 31.8 -5.0
C5 -37.9 -25.9 -4.2
C6 37.4 12.3 5.3
O7 -7.9 23.7 -42.3
O8 -1.5 -10.3 8.3
C9 -51.1 1.1 -28.3
C10 1.1 33.4 -17.4
C11 -28.0 27.1 -14.5
C12 -3.7 8.0 -3.7
H13 10.8 2.0 -9.5
H14 -8.8 1.0 -12.1
H15 2.7 -32.1 6.2
H16 4.3 -10.7 8.9
H17 5.5 -2.5 -12.4
H18 31.9 -8.1 26.4
H19 -1.2 12.4 -6.0
H20 -12.8 4.1 2.3
H21 -6.0 -5.4 9.0
H22 -10.2 -24.8 20.7
H23 26.2 -0.7 -6.5
H24 2.2 12.2 8.2
H25 21.6 -1.9 23.5
H26 5.0 -4.6 8.6
H27 11.8 -24.3 5.2
H28 5.1 -3.4 9.9
H29 -4.2 -4.1 0.1
H30 8.5 -11.2 3.8

SC1CCC1

Energy above the relaxed shape: 84.9 kcal/mol

Positions:
S1 -0.903 -1.105 -2.098
C2 -0.674 -0.348 -0.415
C3 -0.221 0.914 -0.275
C4 0.340 0.520 0.977
C5 0.463 -0.879 0.477
H6 0.464 -0.631 -2.488
H7 -1.694 -0.525 0.105
H8 -1.268 1.525 0.003
H9 0.317 1.367 -0.916
H10 1.375 0.964 1.263
H11 -0.228 0.755 1.918
H12 1.316 -0.928 0.058
H13 0.271 -1.567 1.069

Forces:
S1 61.2 30.3 -4.6
C2 -75.7 -203.9 -48.0
C3 -179.9 148.7 105.0
C4 109.3 52.5 133.2
C5 -111.8 126.6 -39.9
H6 -58.1 -23.3 10.5
H7 39.9 2.7 -18.4
H8 66.6 -3.7 -33.1
H9 86.5 67.2 -105.6
H10 -33.4 -9.6 -13.5
H11 -0.3 -16.2 -26.8
H12 133.4 -19.6 -79.4
H13 -37.7 -151.8 120.6